Isomers (calculated, isolated molecules, 298.15 K):

C7H8BFO (±1.9 kJ/mol):

isomer: ΔH relative to the lowest isomer listed (kJ/mol)
- OBCc1ccc(F)cc1: 0.0
- FCBOc1ccccc1: 72.4

C6H13BrOSSi (±1.9 kJ/mol):

- C[Si](C)(C)CC(=S)OCBr: 0.0
- C[Si](C)(C)COC(=S)CBr: 28.8

C10H18N3OP (±1 kJ/mol):

- CC(C)[C@@H]1[C@@H](C=O)N[C@H](P(C)C)N1C#N: 0.0
- CC(C)[C@@H]1[C@@H](C=O)N[C@@H](P(C)C)N1C#N: 2.6
- CC(C)[C@@H]1[C@H](C=O)N[C@@H](P(C)C)N1C#N: 9.4
- CC(C)[C@@H]1[C@H](C=O)N[C@H](P(C)C)N1C#N: 10.9

C8H8F5N3O3 (±3 kJ/mol):

- CC(F)(F)[C@@H](O)c1noc(NC(=O)CC(F)(F)F)n1: 0.0
- Cc1noc(NC(=O)C[C@@H](OC(F)(F)F)C(F)F)n1: 3.1

C15H24N4O (±4 kJ/mol):

- O=C(Nc1ncn[nH]1)[C@@H]1CCCCC[C@H]2CCCC[C@@H]21: 0.0
- CC(C)(C)[C@@]1(NC(=O)c2c[nH]nn2)CC[C@@H]2CCC[C@@H]21: 74.8
- NCN(c1cncnc1)[C@@H](O)[C@]12CCCC[C@H]1CCC2: 95.3
- O=C(Nc1[nH]ncc1CCC1CCCCC1)[C@@H]1CCN1: 109.1
- CN(C)[C@@H]1c2cn[nH]c2CC[C@@]2(C)CC[C@@H]2[C@H]1C(N)=O: 136.5
- COC[C@@H](C)n1nnc2cccc(N(C)CC(C)C)c21: 214.1
- C=C[C@@H]1CCCO[C@](CNc2cncnc2)(N(C)C)C1: 226.4
- NN[C@@]1([C@@H](O)[C@H]2CCCc3cc[nH]c3N2)CC[C@@H]2C[C@@H]21: 246.5
- c1nnncc1O[C@H]1CC[C@H]2CCCNCC[C@H]2CC1: 323.6

C12H16N2 (±3 kJ/mol):

- c1cnc2c(c1)CC[C@@H]1NCC[C@H]1C2: 0.0
- C(=N\c1ccccc1)/[C@@H]1CCCCN1: 48.2
- C(=C\[C@@H]1CCCCN1)/c1ccncc1: 63.5
- c1ccc(C[C@@H]2CCN[C@H]3N[C@@H]23)cc1: 104.6
- c1ncc2c(n1)[C@@H]1CCCCCC[C@H]21: 113.0